Proton affinities of CSCOC(=O)CC(=O)O (calculated, isolated molecules, 298.15 K, machine-learned potential, ±2 kJ/mol)

| ion formed | atom | proton affinity (kJ/mol) |
| --- | --- | --- |
| CSCOC(=[OH+])CC(=O)O | O | 866.2 |
| C[SH+]COC(=O)CC(=O)O | S | 833.1 |